**Computed conformers (isolated molecules, atoms numbered as in the SMILES, hydrogens last, from a machine-learned potential, ±0.1 kcal/mol)**

**O=C(Cc1ccnc(/C=N\O)n1)[C@@H]1CCCO1**

conformer: shape | energy above the lowest (kcal/mol)
1: O1-C2-C3-C4 81°; C2-C3-C4-C5 -72°; N7-C8-C9-N10 1°; C9-N10-O11-H23 0°; O1-C2-C13-C14 -86°; hydrogen bond O11-H···N7 1.76 Å | 0.00
2: O1-C2-C3-C4 15°; C2-C3-C4-C5 -87°; N7-C8-C9-N10 179°; C9-N10-O11-H23 0°; O1-C2-C13-C14 -62°; hydrogen bond O11-H···N12 1.74 Å | 0.48
3: O1-C2-C3-C4 6°; C2-C3-C4-C5 -68°; N7-C8-C9-N10 0°; C9-N10-O11-H23 0°; O1-C2-C13-C14 -65°; hydrogen bond O11-H···N7 1.76 Å | 0.51
4: O1-C2-C3-C4 65°; C2-C3-C4-C5 -69°; N7-C8-C9-N10 1°; C9-N10-O11-H23 -1°; O1-C2-C13-C14 -78°; hydrogen bond O11-H···N7 1.76 Å | 0.80
5: O1-C2-C3-C4 -14°; C2-C3-C4-C5 74°; N7-C8-C9-N10 1°; C9-N10-O11-H23 0°; O1-C2-C13-C14 -32°; hydrogen bond O11-H···N7 1.76 Å | 0.81

**O=C(Cc1ccnc(Nc2cnc3c(n2)CCC3)c1)n1ccnc1**

1: O1-C2-C3-C4 97°; C2-C3-C4-C5 -71°; N7-C8-N9-C10 149°; C8-N9-C10-C11 -165°; O1-C2-N20-C21 0° | 0.00
2: O1-C2-C3-C4 111°; C2-C3-C4-C5 169°; N7-C8-N9-C10 -163°; C8-N9-C10-C11 169°; O1-C2-N20-C21 180° | 0.59
3: O1-C2-C3-C4 108°; C2-C3-C4-C5 169°; N7-C8-N9-C10 -170°; C8-N9-C10-C11 178°; O1-C2-N20-C21 -1° | 0.93
4: O1-C2-C3-C4 105°; C2-C3-C4-C5 142°; N7-C8-N9-C10 -1°; C8-N9-C10-C11 4°; O1-C2-N20-C21 1° | 2.14

**O=C(Cc1ccnc2ncnnc12)[C@@H]1N[C@@H](CO)N[C@@H]2NC[C@H]21**

1: O1-C2-C3-C4 -96°; C2-C3-C4-C5 59°; O1-C2-C14-N15 127°; N15-C16-C17-O18 60°; C16-C17-O18-H34 -177° | 0.00
2: O1-C2-C3-C4 27°; C2-C3-C4-C5 -109°; O1-C2-C14-N15 13°; N15-C16-C17-O18 -59°; C16-C17-O18-H34 -63° | 1.13
3: O1-C2-C3-C4 94°; C2-C3-C4-C5 -88°; O1-C2-C14-N15 129°; N15-C16-C17-O18 61°; C16-C17-O18-H34 -88° | 1.48
4: O1-C2-C3-C4 -29°; C2-C3-C4-C5 112°; O1-C2-C14-N15 -168°; N15-C16-C17-O18 63°; C16-C17-O18-H34 180° | 1.51
5: O1-C2-C3-C4 39°; C2-C3-C4-C5 -116°; O1-C2-C14-N15 134°; N15-C16-C17-O18 63°; C16-C17-O18-H34 -178° | 2.08